## Computed electron affinities of radicals (isolated molecules, 298.15 K, machine-learned potential, ±0.5 kcal/mol)

radical: anion | electron affinity (kcal/mol)
- [NH]C(=O)c1cccc(CC[N+](=O)[O-])c1: [NH-]C(=O)c1cccc(CC[N+](=O)[O-])c1 | 76.1
- CN1COCC([NH])C1: CN1COCC([NH-])C1 | 27.1
- C=C(C)C=C[O]: C=C(C)C=C[O-] | 43.3
- CC(=O)C1C[N]CCCC(OC(=O)c2nnn[nH]2)C1N: CC(=O)C1C[N-]CCCC(OC(=O)c2nnn[nH]2)C1N | 48.6
- CC(=O)C1CNCCCC(OC(=O)C2=NN=N[N]2)C1N: CC(=O)C1CNCCCC(OC(=O)c2nnn[n-]2)C1N | 108.1
- CO[CH]C(=O)C(C)=O: CO[CH-]C(=O)C(C)=O | 45.1
- [CH2]C(=O)C(=O)COC: [CH2-]C(=O)C(=O)COC | 57.1
- [CH2]C(=O)CC(=O)NCCO: [CH2-]C(=O)CC(=O)NCCO | 63.4
- CC(=O)[CH]C(=O)NCCO: CC(=O)[CH-]C(=O)NCCO | 71.8
- CC(=O)CC(=O)[N]CCO: CC(=O)CC(=O)[N-]CCO | 78.9
- CC(=O)CC(=O)NCC[O]: CC(=O)CC(=O)NCC[O-] | 60.6